Calculated isomers (isolated molecules, 298.15 K)

**C14H20S (±0.2 kcal/mol)**

isomer                         relative enthalpy (kcal/mol)
CS[C@@H]1CCCC[C@@H]1Cc1ccccc1  0.0
CS[C@@H]1CCCC[C@H]1Cc1ccccc1   0.5

**C6H11NO3 (±0.2 kcal/mol)**

isomer                             relative enthalpy (kcal/mol)
CC[C@@H]1C[C@@H]([N+](=O)[O-])CO1  0.0
CC[C@@H]1C[C@H]([N+](=O)[O-])CO1   0.6

**C16H19N3OS (±0.9 kcal/mol)**

isomer                                     relative enthalpy (kcal/mol)
c1ncc2cc(O[C@@]34CCCS[C@@H]3CCNC4)ccc2n1   0.0
O[C@@H]([C@@H]1Cc2ccccc2CCN1)n1cnc2c1SCC2  2.9

**C6H5N3O (±0.5 kcal/mol)**

isomer                 relative enthalpy (kcal/mol)
N#CCC(=O)c1ncc[nH]1    0.0
Oc1ccc2n[nH]cc2n1      1.6
COc1ncncc1C#N          8.6
COc1ccnnc1C#N          40.7
C#Cc1cc(N)nnc1O        47.7
C#Cc1cc(/C=N/O)n[nH]1  80.6